Distorted molecules, calculated positions (Å), relaxed positions (Å), forces (eV/Å, ±0.009) and work on the way back, half of force times distance (eV). Atoms in the order of the SMILES, hydrogens last

**COC[C@@](N)(O)CCl**

18
positions, relaxed positions, forces, work
C 0.817 -1.180 2.266 0.822 -1.133 2.256 -1.541 3.191 0.381 0.069
O 0.237 -1.038 1.019 0.241 -0.991 0.978 -0.394 1.042 -2.068 0.066
C 0.545 0.234 0.373 0.559 0.252 0.389 -0.737 0.290 1.565 0.010
C -0.176 0.285 -0.985 -0.137 0.303 -0.960 1.005 -0.380 1.508 0.035
N 0.286 1.430 -1.666 0.316 1.461 -1.662 0.518 0.272 0.649 0.013
O 0.160 -0.900 -1.662 0.175 -0.883 -1.690 -0.186 1.350 -2.487 0.045
C -1.681 0.308 -0.856 -1.657 0.317 -0.823 0.534 0.624 0.194 0.012
Cl -2.288 1.686 0.045 -2.286 1.707 0.095 -0.255 0.861 0.378 0.018
H 1.846 -1.171 2.214 1.912 -1.076 2.198 2.510 0.332 -0.124 0.100
H 0.449 -0.331 2.918 0.463 -0.356 2.934 0.526 -1.005 -0.261 0.014
H 0.550 -2.093 2.637 0.533 -2.107 2.638 -1.026 -2.265 1.102 0.025
H 1.631 0.329 0.263 1.641 0.335 0.234 -0.050 -0.116 -0.287 0.004
H 0.214 1.107 1.023 0.223 1.082 1.013 0.212 -1.096 -0.660 0.018
H -0.202 1.552 -2.515 -0.198 1.576 -2.524 -0.410 0.213 -1.006 0.006
H 1.277 1.373 -1.846 1.293 1.350 -1.902 -0.031 -0.048 -0.094 0.003
H 0.244 -1.592 -1.063 0.180 -1.606 -1.052 0.118 -1.780 1.794 0.019
H -2.003 -0.513 -0.263 -1.977 -0.581 -0.307 -0.294 -0.979 -0.252 0.035
H -2.069 0.403 -1.851 -2.101 0.347 -1.814 -0.498 -0.508 -0.331 0.016

Sum of the work: 0.508 eV. Energy above the relaxed shape: 0.505 eV

**FC(F)(F)OCC[C@@H](Cl)CCl**

18
positions, relaxed positions, forces, work
F -3.184 -0.739 -1.433 -3.228 -0.801 -1.498 -1.059 -2.827 -2.086 0.179
C -2.682 0.307 -0.908 -2.714 0.283 -0.905 -1.297 1.700 0.199 0.001
F -3.307 0.376 0.257 -3.322 0.392 0.281 -0.393 0.963 1.346 0.027
F -2.956 1.347 -1.654 -3.026 1.341 -1.631 -1.250 1.182 -0.566 0.034
O -1.407 0.313 -0.823 -1.382 0.222 -0.797 3.248 -2.314 2.089 0.173
C -0.936 -0.833 0.021 -0.883 -0.881 -0.017 1.319 -0.771 -2.937 0.109
C 0.538 -0.733 -0.071 0.621 -0.766 -0.016 2.392 -0.995 3.012 0.199
C 1.105 0.571 0.595 1.130 0.527 0.591 0.324 -2.903 -1.049 0.070
Cl 0.617 0.537 2.269 0.651 0.624 2.321 -0.050 0.395 0.946 0.041
C 2.627 0.645 0.527 2.640 0.649 0.568 -0.287 0.706 1.485 0.030
Cl 3.193 0.739 -1.144 3.233 0.752 -1.112 0.071 0.033 0.061 0.003
H -1.210 -0.772 1.037 -1.288 -0.817 0.990 -0.986 0.295 0.816 0.013
H -1.137 -1.848 -0.448 -1.196 -1.816 -0.480 -0.718 1.481 0.502 0.037
H 0.986 -1.659 0.523 1.033 -1.611 0.538 -0.860 1.795 -0.934 0.016
H 0.967 -0.837 -1.032 0.987 -0.824 -1.042 -0.075 0.094 -1.223 0.006
H 0.641 1.367 0.097 0.675 1.386 0.106 -0.446 1.445 -0.418 0.004
H 2.876 1.582 1.089 2.959 1.554 1.075 0.315 -0.843 -0.727 0.030
H 3.081 -0.224 1.049 3.109 -0.214 1.031 -0.246 0.567 -0.518 0.004

Sum of the work: 0.974 eV. Energy above the relaxed shape: 0.975 eV